## Calculated effects of one substituent (gas phase, 298.15 K, machine-learned potential, ±0.02 eV)

### Bond dissociation enthalpy

substituent	molecule	product	bond dissociation enthalpy (eV)
phenyl	CC(C)C(C#N)Cc1ccccc1	CC(C)[CH]C#N + [CH2]c1ccccc1	3.055
formyl	CC(C)C(C#N)CC=O	CC(C)[CH]C#N + [CH2]C=O	3.238
H	CC(C)C(C)C#N	CC(C)[CH]C#N + [CH3]	3.576
vinyl	C=CCC(C#N)C(C)C	[CH2]C=C + CC(C)[CH]C#N	2.930
propargyl	C#CCCC(C#N)C(C)C	C#CC[CH2] + CC(C)[CH]C#N	3.623
phenoxy	CC(C)C(C#N)COc1ccccc1	CC(C)[CH]C#N + [CH2]Oc1ccccc1	3.472

substituent	molecule	product	bond dissociation enthalpy (eV)
H	CN(C=O)CCCl	[CH3] + O=C[N]CCCl	4.087
4-fluorophenyl	O=CN(CCCl)Cc1ccc(F)cc1	O=C[N]CCCl + [CH2]c1ccc(F)cc1	3.620
amino	NCN(C=O)CCCl	[CH2]N + O=C[N]CCCl	3.947
methoxymethyl	COCCN(C=O)CCCl	[CH2]COC + O=C[N]CCCl	4.164
aminomethyl	NCCN(C=O)CCCl	[CH2]CN + O=C[N]CCCl	4.148
formyl	O=CCN(C=O)CCCl	[CH2]C=O + O=C[N]CCCl	3.757
dimethylamino	CN(C)CN(C=O)CCCl	[CH2]N(C)C + O=C[N]CCCl	3.929
tert-butyl	CC(C)(C)CN(C=O)CCCl	[CH2]C(C)(C)C + O=C[N]CCCl	4.168

### Deprotonation enthalpy

substituent	molecule	product	deprotonation enthalpy (eV)
methyl	CCC(=O)N(C)C[N+](=O)[O-]	C[CH-]C(=O)N(C)C[N+](=O)[O-]	15.737
aminomethyl	CN(C[N+](=O)[O-])C(=O)CCN	CN(C[N+](=O)[O-])C(=O)[CH-]CN	15.524
acetyl	CC(=O)CC(=O)N(C)C[N+](=O)[O-]	CC(=O)[CH-]C(=O)N(C)C[N+](=O)[O-]	14.616
dimethylamino	CN(C)CC(=O)N(C)C[N+](=O)[O-]	CN(C)[CH-]C(=O)N(C)C[N+](=O)[O-]	15.688
acetoxy	CC(=O)OCC(=O)N(C)C[N+](=O)[O-]	CC(=O)O[CH-]C(=O)N(C)C[N+](=O)[O-]	15.446
ethynyl	C#CCC(=O)N(C)C[N+](=O)[O-]	C#C[CH-]C(=O)N(C)C[N+](=O)[O-]	14.989
H	CC(=O)N(C)C[N+](=O)[O-]	[CH2-]C(=O)N(C)C[N+](=O)[O-]	15.715
carboxy	CN(C[N+](=O)[O-])C(=O)CC(=O)O	CN(C[N+](=O)[O-])C(=O)[CH-]C(=O)O	14.226